Conformers, computed (gas phase, atoms numbered as in the SMILES, hydrogens last, ±0.1 kcal/mol)

**CS[C@@](/C(=N\O)S(N)(=O)=O)(c1nnn(C)n1)C(F)(F)[C@@](O)(F)CO**

conformer: shape | energy above the lowest (kcal/mol)
1: C1-S2-C3-C4 -151°; S2-C3-C4-N5 -47°; C4-N5-O6-H28 175°; C3-C4-S7-N8 151°; C4-S7-N8-H29 71°; hydrogen bond N8-H···O24 2.01 Å; hydrogen bond O21-H···N16 1.81 Å; hydrogen bond O24-H···O21 2.09 Å | 0.00
2: C1-S2-C3-C4 -149°; S2-C3-C4-N5 159°; C4-N5-O6-H28 176°; C3-C4-S7-N8 80°; C4-S7-N8-H29 -58°; hydrogen bond O21-H···O24 1.94 Å; hydrogen bond O24-H···O9 2.01 Å | 0.40
3: C1-S2-C3-C4 -137°; S2-C3-C4-N5 -38°; C4-N5-O6-H28 176°; C3-C4-S7-N8 136°; C4-S7-N8-H29 58°; hydrogen bond O21-H···O24 2.16 Å | 6.38
4: C1-S2-C3-C4 -64°; S2-C3-C4-N5 91°; C4-N5-O6-H28 179°; C3-C4-S7-N8 177°; C4-S7-N8-H29 -60°; hydrogen bond O21-H···O24 2.04 Å | 6.53

**CS[C@@H](C(=O)NC(C)=O)[C@@H](C)c1ccc(C(C)=O)nn1**

1: C1-S2-C3-C4 -65°; S2-C3-C4-O5 97°; C3-C4-N6-C7 177°; C4-N6-C7-C8 3°; S2-C3-C10-C11 59° | 0.00
2: C1-S2-C3-C4 -56°; S2-C3-C4-O5 108°; C3-C4-N6-C7 -179°; C4-N6-C7-C8 4°; S2-C3-C10-C11 60° | 0.01
3: C1-S2-C3-C4 -69°; S2-C3-C4-O5 96°; C3-C4-N6-C7 -2°; C4-N6-C7-C8 -180°; S2-C3-C10-C11 62° | 0.79
4: C1-S2-C3-C4 136°; S2-C3-C4-O5 96°; C3-C4-N6-C7 -2°; C4-N6-C7-C8 -177°; S2-C3-C10-C11 66° | 1.55
5: C1-S2-C3-C4 137°; S2-C3-C4-O5 98°; C3-C4-N6-C7 -1°; C4-N6-C7-C8 178°; S2-C3-C10-C11 64° | 1.60

**CS[C@@H](C(=O)c1ccccn1)c1ccns1**

1: C1-S2-C3-C4 -73°; S2-C3-C4-O5 96°; C3-C4-C6-C7 168°; S2-C3-C12-C13 76° | 0.00
2: C1-S2-C3-C4 -71°; S2-C3-C4-O5 91°; C3-C4-C6-C7 169°; S2-C3-C12-C13 -93° | 1.06
3: C1-S2-C3-C4 174°; S2-C3-C4-O5 22°; C3-C4-C6-C7 -171°; S2-C3-C12-C13 -46° | 2.82
4: C1-S2-C3-C4 172°; S2-C3-C4-O5 23°; C3-C4-C6-C7 -169°; S2-C3-C12-C13 149° | 2.93
5: C1-S2-C3-C4 60°; S2-C3-C4-O5 19°; C3-C4-C6-C7 -170°; S2-C3-C12-C13 -56° | 3.57

**CS[C@@H](C(=O)c1ncns1)[C@@H]1CC[C@H](C)CNC1**

1: C1-S2-C3-C4 118°; S2-C3-C4-O5 96°; C3-C4-C6-N7 -9°; S2-C3-C11-C12 -174° | 0.00
2: C1-S2-C3-C4 75°; S2-C3-C4-O5 -103°; C3-C4-C6-N7 8°; S2-C3-C11-C12 -165° | 1.81
3: C1-S2-C3-C4 117°; S2-C3-C4-O5 94°; C3-C4-C6-N7 -9°; S2-C3-C11-C12 -172° | 1.86
4: C1-S2-C3-C4 -101°; S2-C3-C4-O5 -105°; C3-C4-C6-N7 11°; S2-C3-C11-C12 -171° | 2.11
5: C1-S2-C3-C4 -71°; S2-C3-C4-O5 93°; C3-C4-C6-N7 -12°; S2-C3-C11-C12 177° | 2.11

**CS[C@@H]([C@@H](C)NS(=O)(=O)c1ccc2ccnnc2c1)N(C)B(O)O**

1: C1-S2-C3-C4 83°; S2-C3-C4-C5 74°; C3-C4-N6-S7 122°; C4-N6-S7-O8 55°; N6-S7-C10-C11 120°; hydrogen bond N6-H···O23 2.08 Å | 0.00
2: C1-S2-C3-C4 159°; S2-C3-C4-C5 -82°; C3-C4-N6-S7 158°; C4-N6-S7-O8 110°; N6-S7-C10-C11 86° | 0.07
3: C1-S2-C3-C4 172°; S2-C3-C4-C5 179°; C3-C4-N6-S7 144°; C4-N6-S7-O8 51°; N6-S7-C10-C11 99° | 2.08
4: C1-S2-C3-C4 92°; S2-C3-C4-C5 175°; C3-C4-N6-S7 136°; C4-N6-S7-O8 178°; N6-S7-C10-C11 -91° | 2.52

**CS[C@@H]([C@H](C)NS(=O)(=O)c1ccc2ccnnc2c1)N(C)B(O)O**

1: C1-S2-C3-C4 177°; S2-C3-C4-C5 -45°; C3-C4-N6-S7 -134°; C4-N6-S7-O8 -41°; N6-S7-C10-C11 -106°; hydrogen bond N6-H···O24 2.18 Å | 0.00
2: C1-S2-C3-C4 178°; S2-C3-C4-C5 -59°; C3-C4-N6-S7 -138°; C4-N6-S7-O8 173°; N6-S7-C10-C11 89° | 2.71
3: C1-S2-C3-C4 -44°; S2-C3-C4-C5 -52°; C3-C4-N6-S7 -115°; C4-N6-S7-O8 -106°; N6-S7-C10-C11 95° | 7.29